**Computed conformers of N#Cc1ccc2ccc(O)cc2n1 (isolated molecules, atoms numbered as in the SMILES, hydrogens last, from a machine-learned potential, ±0.1 kcal/mol)**

| conformer | shape | ΔE (kcal/mol) |
| --- | --- | --- |
| 1 | C8-C9-O10-H18 180° | 0.00 |
| 2 | C8-C9-O10-H18 0° | 1.22 |